Computed effects of one substituent (gas phase, 298.15 K, ±0.5 kcal/mol)

Bond dissociation enthalpy:

substituent	molecule	product	bond dissociation enthalpy (kcal/mol)
H	C#CCCSSC	C#CC[CH2] + CS[S]	59.9
carboxymethyl	C#CCCSSCCC(=O)O	C#CC[CH2] + O=C(O)CCS[S]	60.4
difluoromethyl	C#CCCSSCC(F)F	C#CC[CH2] + FC(F)CS[S]	60.5
propargyl	C#CCCSSCCC#C	C#CC[CH2] + C#CCCS[S]	60.8
chloromethyl	C#CCCSSCCCl	C#CC[CH2] + [S]SCCCl	61.3
4-methoxyphenyl	C#CCCSSCc1ccc(OC)cc1	C#CC[CH2] + COc1ccc(CS[S])cc1	62.3
trifluoromethoxy	C#CCCSSCOC(F)(F)F	C#CC[CH2] + FC(F)(F)OCS[S]	63.3

substituent	molecule	product	bond dissociation enthalpy (kcal/mol)
propynyl	CC#CC(=O)CC(=O)C(=O)O	CC#C[C]=O + [CH2]C(=O)C(=O)O	73.4
H	O=CCC(=O)C(=O)O	[CH]=O + [CH2]C(=O)C(=O)O	73.7
methyl	CC(=O)CC(=O)C(=O)O	C[C]=O + [CH2]C(=O)C(=O)O	75.1
amino	NC(=O)CC(=O)C(=O)O	N[C]=O + [CH2]C(=O)C(=O)O	78.3
carboxy	O=C(O)C(=O)CC(=O)C(=O)O	O=[C]C(=O)O + [CH2]C(=O)C(=O)O	78.9
hydroxy	O=C(O)CC(=O)C(=O)O	O=[C]O + [CH2]C(=O)C(=O)O	82.6

Oxime formation with NO:

substituent	molecule	product	reaction enthalpy (kcal/mol)
cyano	CS(=O)(=O)CC(=O)c1cccc(C#N)c1	CS(=O)(=O)CC(=NO)c1cccc(C#N)c1 + O	-12.1
bromo	CS(=O)(=O)CC(=O)c1cccc(Br)c1	CS(=O)(=O)CC(=NO)c1cccc(Br)c1 + O	-11.6
carboxy	CS(=O)(=O)CC(=O)c1cccc(C(=O)O)c1	CS(=O)(=O)CC(=NO)c1cccc(C(=O)O)c1 + O	-11.6
fluoro	CS(=O)(=O)CC(=O)c1cccc(F)c1	CS(=O)(=O)CC(=NO)c1cccc(F)c1 + O	-11.5
hydroxy	CS(=O)(=O)CC(=O)c1cccc(O)c1	CS(=O)(=O)CC(=NO)c1cccc(O)c1 + O	-11.4
vinyl	C=Cc1cccc(C(=O)CS(C)(=O)=O)c1	C=Cc1cccc(C(CS(C)(=O)=O)=NO)c1 + O	-11.3
methyl	Cc1cccc(C(=O)CS(C)(=O)=O)c1	Cc1cccc(C(CS(C)(=O)=O)=NO)c1 + O	-11.0
methoxycarbonyl	COC(=O)c1cccc(C(=O)CS(C)(=O)=O)c1	COC(=O)c1cccc(C(CS(C)(=O)=O)=NO)c1 + O	-9.0